Reaction enthalpies from bond strengths, calculated (isolated molecules, 298.15 K, bond dissociation enthalpies in kJ/mol, machine-learned potential, ±2 kJ/mol)

CCc1cocc1Br + chloromethane, CCl → methane, C + ClCCc1cocc1Br: ΔH -19.0 kJ/mol
  broken: H-C in CCc1cocc1Br 426.7, C-Cl in chloromethane, CCl 349.7
  formed: H-C in methane, C 438.0, C-Cl in ClCCc1cocc1Br 357.4

CC(C)c1ccnc(S)c1 + methane, C → Cc1ccnc(S)c1 + propane, CCC: ΔH 16.2 kJ/mol
  broken: C-C in CC(C)c1ccnc(S)c1 424.0, C-H in methane, C 438.0
  formed: C-C in Cc1ccnc(S)c1 434.0, C-H in propane, CCC 411.8

COC(=O)C(CO)CSC + bromine, BrBr → OCBr + COC(=O)C(Br)CSC: ΔH -14.4 kJ/mol
  broken: C-C in COC(=O)C(CO)CSC 336.0, Br-Br in bromine, BrBr 192.5
  formed: C-Br in OCBr 287.5, C-Br in COC(=O)C(Br)CSC 255.4

Oc1cscc1F + ammonia, N → hydroxylamine, NO + Fc1ccsc1: ΔH 162.3 kJ/mol
  broken: O-C in Oc1cscc1F 470.0, N-H in ammonia, N 448.6
  formed: O-N in hydroxylamine, NO 265.9, C-H in Fc1ccsc1 490.4

CC(=O)CC(=O)C=CCBr + hydrogen chloride, Cl → CC(=O)CCl + O=CC=CCBr: ΔH 59.7 kJ/mol
  broken: C-C in CC(=O)CC(=O)C=CCBr 326.8, Cl-H in hydrogen chloride, Cl 431.1
  formed: C-Cl in CC(=O)CCl 318.9, C-H in O=CC=CCBr 379.3

NCCC(=O)OCF + hydrogen, [H][H] → O=COCF + ethylamine, CCN: ΔH -3.3 kJ/mol
  broken: C-C in NCCC(=O)OCF 400.4, H-H in hydrogen, [H][H] 435.4
  formed: C-H in O=COCF 413.4, C-H in ethylamine, CCN 425.7